## Proton affinities, computed (isolated molecules, 298.15 K, from a machine-learned potential, ±2 kJ/mol)

### CC(=O)c1c[nH]c([N+](=O)[O-])n1

| ion formed | atom | proton affinity (kJ/mol) |
| --- | --- | --- |
| CC(=O)c1c[nH]c([N+](=O)[O-])[nH+]1 | N | 862 |

### CC(=O)c1nc(-c2ccccc2)c[nH]1

| ion formed | atom | proton affinity (kJ/mol) |
| --- | --- | --- |
| CC(=O)c1[nH]cc(-c2ccccc2)[nH+]1 | N | 931 |

### CC(=O)c1nc(Br)c[nH]1

| ion formed | atom | proton affinity (kJ/mol) |
| --- | --- | --- |
| CC(=O)c1[nH]cc(Br)[nH+]1 | N | 896 |

### CC(=O)c1nc(C(=O)O)c[nH]1

| ion formed | atom | proton affinity (kJ/mol) |
| --- | --- | --- |
| CC(=O)c1[nH]cc(C(=O)O)[nH+]1 | N | 901 |
| CC(=O)c1nc(C(O)=[OH+])c[nH]1 | O | 854 |
| CC(=O)c1nc(C(=O)[OH2+])c[nH]1 | O | 767 |

### CC(=O)c1nc(C(C)(C)C)c[nH]1

| ion formed | atom | proton affinity (kJ/mol) |
| --- | --- | --- |
| CC(=O)c1[nH]cc(C(C)(C)C)[nH+]1 | N | 941 |
| CC(=[OH+])c1nc(C(C)(C)C)c[nH]1 | O | 876 |

### CC(=O)c1nc(C(C)C)c[nH]1

| ion formed | atom | proton affinity (kJ/mol) |
| --- | --- | --- |
| CC(=O)c1[nH]cc(C(C)C)[nH+]1 | N | 938 |
| CC(=[OH+])c1nc(C(C)C)c[nH]1 | O | 876 |

### CC(=O)c1nc(C)c[nH]1

| ion formed | atom | proton affinity (kJ/mol) |
| --- | --- | --- |
| CC(=O)c1[nH]cc(C)[nH+]1 | N | 932 |

### CC(=O)c1nc(CN)c[nH]1

| ion formed | atom | proton affinity (kJ/mol) |
| --- | --- | --- |
| CC(=O)c1[nH]cc(CN)[nH+]1 | N | 951 |
| CC(=O)c1nc(C[NH3+])c[nH]1 | N | 938 |
| CC(=[OH+])c1nc(CN)c[nH]1 | O | 864 |